Calculated binding of pairs of molecules (gas phase, best geometry found, against the relaxed molecules far apart, from a machine-learned potential, ±0.004 eV):

pair: energy gained on contact (eV), closest contact
- ClC1CC1 with methane (C): 0.049, H···H 2.74 Å
- C=C=C[S@@](C)=O with ethane (CC): 0.118, O···H 2.66 Å
- ethylene oxide (C1CO1) with ethylene glycol (OCCO): 0.314, O···H 1.88 Å